Distorted molecules: calculated forces (meV/Å, ±9) and positions (Å); atoms in the order of the SMILES, hydrogens last

## N#Cc1cccnc1-c1ccc(F)cc1

Energy above the relaxed shape: 1320 meV

atom Fx Fy Fz x y z
N1 -979 -1677 -1234 -2.837 -1.238 -1.521
C2 1314 3024 2377 -2.331 -0.384 -0.962
C3 2089 -1342 -759 -1.738 0.707 -0.146
C4 -3583 -3142 -2280 -2.434 1.861 0.154
C5 -2113 2933 -75 -1.959 2.828 0.946
C6 3481 57 1907 -0.675 2.684 1.261
N7 -703 1148 524 0.152 1.648 0.960
C8 -3422 2399 -168 -0.337 0.636 0.269
C9 -510 -3285 -4511 0.574 -0.368 -0.022
C10 -1871 2863 -1211 0.565 -1.117 -1.250
C11 -1207 -956 -1793 1.494 -2.065 -1.586
C12 772 -196 1636 2.374 -2.417 -0.617
F13 183 54 189 3.218 -3.426 -0.868
C14 1885 -2267 -882 2.378 -1.784 0.640
C15 2803 -310 3878 1.476 -0.774 0.844
H16 790 737 586 -3.470 1.793 -0.257
H17 1157 -1482 -52 -2.582 3.760 1.153
H18 120 164 -85 -0.199 3.422 1.892
H19 909 -961 1092 -0.137 -0.719 -2.053
H20 352 939 1281 1.406 -2.643 -2.554
H21 -1238 973 -807 3.134 -2.196 1.381
H22 -230 325 389 1.560 -0.293 1.798

## CC(=O)C/C=C\[C@H](C=O)C(N)=O

Energy above the relaxed shape: 769 meV

atom Fx Fy Fz x y z
C1 4136 -10 -3318 -0.610 -3.345 0.552
C2 -596 -1324 -663 -0.047 -1.941 0.352
O3 674 995 1098 0.427 -1.348 1.273
C4 1762 -120 -205 -0.167 -1.355 -1.051
C5 -592 -4219 -361 0.868 -0.259 -1.395
C6 911 4858 347 0.801 0.944 -0.960
C7 -644 -2679 15 -0.273 1.601 -0.102
C8 2677 827 957 -1.142 2.486 -0.941
O9 -2857 -666 -1031 -2.225 2.182 -1.270
C10 843 1207 978 0.376 2.335 1.022
N11 1076 216 1611 0.775 1.544 2.036
O12 -341 -616 -403 0.565 3.550 1.034
H13 -2189 -390 -885 -1.494 -3.428 0.032
H14 -220 -550 2324 -0.617 -3.639 1.532
H15 -1627 1340 1322 0.161 -4.045 -0.048
H16 -1110 552 -243 -1.162 -0.993 -1.088
H17 -79 158 192 -0.095 -2.167 -1.785
H18 -378 367 63 1.739 -0.622 -1.950
H19 -678 -917 413 1.586 1.686 -1.287
H20 488 1239 -363 -0.898 0.745 0.310
H21 -108 294 -261 -0.655 3.434 -1.196
H22 -24 -2 -59 0.747 0.539 1.946
H23 -1122 -560 -1530 1.357 1.952 2.811

## CC[C@H](CO)Cc1cccs1

Energy above the relaxed shape: 6854 meV

atom Fx Fy Fz x y z
C1 2289 4535 -4447 1.716 1.941 -1.824
C2 -5587 5187 11117 1.255 0.637 -2.170
C3 4347 -4792 -7861 0.839 -0.021 -0.560
C4 -3481 -3701 2999 0.473 -1.440 -0.937
O5 4040 -192 -1224 -1.003 -1.669 -1.478
C6 -3621 2868 8101 -0.096 0.789 -0.054
C7 -1077 -937 -2547 -0.620 0.192 1.383
C8 1368 4689 -6586 -1.946 -0.359 1.530
C9 -574 -4566 7074 -2.208 -0.821 2.720
C10 -259 851 -1374 -0.998 -0.944 3.463
S11 -3649 -603 593 0.480 -0.252 2.643
H12 -1218 562 2865 2.139 2.240 -2.993
H13 1263 -389 1146 2.646 2.002 -1.344
H14 286 -1609 -1142 1.097 2.786 -1.369
H15 -4605 -304 -2716 0.380 0.721 -2.588
H16 8034 -7621 -4690 1.842 0.046 -2.477
H17 950 1017 544 1.717 -0.273 -0.006
H18 -1068 1300 763 1.144 -2.036 -1.642
H19 -19 1622 -3021 0.483 -2.111 0.164
H20 -402 639 1503 -1.686 -1.353 -0.925
H21 -676 685 -1092 -1.017 0.869 -0.559
H22 -609 -38 -1337 0.349 1.713 0.389
H23 1222 -634 1623 -2.696 -0.101 0.684
H24 2718 1931 -1616 -3.200 -1.394 3.196
H25 327 -495 1326 -0.925 -1.376 4.408

## CC(C)N=O

Energy above the relaxed shape: 1784 meV

atom Fx Fy Fz x y z
C1 871 7329 704 0.367 1.271 0.181
C2 -325 -9050 -2430 0.141 0.042 -0.329
C3 -1223 2003 1278 -1.031 -0.863 0.313
N4 -1739 1346 2974 1.377 -0.922 -0.004
O5 1324 -597 -2545 2.036 -1.232 -0.909
H6 1144 171 -486 -0.605 1.837 0.080
H7 -2535 -1437 1112 1.319 1.877 -0.286
H8 777 -227 1078 0.411 1.274 1.242
H9 -418 780 742 0.122 -0.120 -1.438
H10 2167 -1793 616 -2.047 -0.246 0.076
H11 -207 688 196 -1.028 -1.861 -0.165
H12 166 788 -3242 -0.980 -1.047 1.534